# Conformers, calculated (gas phase, atoms numbered as in the SMILES, hydrogens last, ±0.1 kcal/mol)

## C=CCCOC(=O)Cc1ccccc1

| conformer | shape | ΔE (kcal/mol) |
| --- | --- | --- |
| 1 | C1-C2-C3-C4 -112°; C2-C3-C4-O5 61°; C3-C4-O5-C6 78°; C4-O5-C6-O7 6°; O5-C6-C8-C9 84° | 0.00 |
| 2 | C1-C2-C3-C4 118°; C2-C3-C4-O5 57°; C3-C4-O5-C6 79°; C4-O5-C6-O7 7°; O5-C6-C8-C9 76° | 0.55 |
| 3 | C1-C2-C3-C4 -121°; C2-C3-C4-O5 -63°; C3-C4-O5-C6 173°; C4-O5-C6-O7 4°; O5-C6-C8-C9 77° | 1.20 |
| 4 | C1-C2-C3-C4 124°; C2-C3-C4-O5 -61°; C3-C4-O5-C6 176°; C4-O5-C6-O7 6°; O5-C6-C8-C9 81° | 1.24 |
| 5 | C1-C2-C3-C4 119°; C2-C3-C4-O5 -65°; C3-C4-O5-C6 164°; C4-O5-C6-O7 4°; O5-C6-C8-C9 74° | 1.36 |

## C=CCCOC(=O)Cc1ccncc1

| conformer | shape | ΔE (kcal/mol) |
| --- | --- | --- |
| 1 | C1-C2-C3-C4 -118°; C2-C3-C4-O5 58°; C3-C4-O5-C6 78°; C4-O5-C6-O7 6°; O5-C6-C8-C9 84° | 0.00 |
| 2 | C1-C2-C3-C4 117°; C2-C3-C4-O5 -66°; C3-C4-O5-C6 97°; C4-O5-C6-O7 6°; O5-C6-C8-C9 77° | 0.03 |
| 3 | C1-C2-C3-C4 120°; C2-C3-C4-O5 57°; C3-C4-O5-C6 78°; C4-O5-C6-O7 7°; O5-C6-C8-C9 76° | 0.77 |
| 4 | C1-C2-C3-C4 -123°; C2-C3-C4-O5 64°; C3-C4-O5-C6 -173°; C4-O5-C6-O7 -4°; O5-C6-C8-C9 -78° | 1.03 |
| 5 | C1-C2-C3-C4 -114°; C2-C3-C4-O5 -179°; C3-C4-O5-C6 81°; C4-O5-C6-O7 4°; O5-C6-C8-C9 83° | 1.09 |

## C=CCOC(=O)CC=C

| conformer | shape | ΔE (kcal/mol) |
| --- | --- | --- |
| 1 | C1-C2-C3-O4 117°; C2-C3-O4-C5 80°; C3-O4-C5-O6 0°; O4-C5-C7-C8 -159°; C5-C7-C8-C9 129° | 0.00 |
| 2 | C1-C2-C3-O4 124°; C2-C3-O4-C5 176°; C3-O4-C5-O6 1°; O4-C5-C7-C8 -166°; C5-C7-C8-C9 130° | 0.19 |
| 3 | C1-C2-C3-O4 -126°; C2-C3-O4-C5 -178°; C3-O4-C5-O6 0°; O4-C5-C7-C8 -169°; C5-C7-C8-C9 130° | 0.19 |
| 4 | C1-C2-C3-O4 -1°; C2-C3-O4-C5 179°; C3-O4-C5-O6 0°; O4-C5-C7-C8 -169°; C5-C7-C8-C9 128° | 0.22 |
| 5 | C1-C2-C3-O4 0°; C2-C3-O4-C5 -179°; C3-O4-C5-O6 -1°; O4-C5-C7-C8 -60°; C5-C7-C8-C9 -116° | 0.41 |

## C=CCOC(=O)CS

| conformer | shape | ΔE (kcal/mol) |
| --- | --- | --- |
| 1 | C1-C2-C3-O4 117°; C2-C3-O4-C5 81°; C3-O4-C5-O6 3°; O4-C5-C7-S8 79°; C5-C7-S8-H16 -65° | 0.00 |
| 2 | C1-C2-C3-O4 116°; C2-C3-O4-C5 79°; C3-O4-C5-O6 1°; O4-C5-C7-S8 -148°; C5-C7-S8-H16 -42° | 0.10 |
| 3 | C1-C2-C3-O4 -123°; C2-C3-O4-C5 -177°; C3-O4-C5-O6 1°; O4-C5-C7-S8 -148°; C5-C7-S8-H16 -42° | 0.26 |
| 4 | C1-C2-C3-O4 122°; C2-C3-O4-C5 172°; C3-O4-C5-O6 2°; O4-C5-C7-S8 69°; C5-C7-S8-H16 -67° | 0.32 |
| 5 | C1-C2-C3-O4 0°; C2-C3-O4-C5 176°; C3-O4-C5-O6 1°; O4-C5-C7-S8 -154°; C5-C7-S8-H16 -39° | 0.41 |